## Bond dissociation enthalpies, computed (isolated molecules, 298.15 K, ±1.8 kJ/mol)

### CC(=O)C=CCl

bond: radicals formed; bond dissociation enthalpy (kJ/mol)
C-H: CC(=O)[C]=CCl + [H]; 471
C-H: CC(=O)C=[C]Cl + [H]; 451
C-C: C[C]=O + [CH]=CCl; 402
C-H: [CH2]C(=O)C=CCl + [H]; 401
C-Cl: [CH]=CC(C)=O + [Cl]; 393
C-C: [CH3] + O=[C]C=CCl; 354

### CC(=O)NC=CCCl

C-N: CC([NH])=O + [CH]=CCCl; 465
C-H: CC(=O)NC=[C]CCl + [H]; 464
C-H: CC(=O)N[C]=CCCl + [H]; 461
C-C: [CH]=CNC(C)=O + [CH2]Cl; 422
C-H: [CH2]C(=O)NC=CCCl + [H]; 411
N-H: CC(=O)[N]C=CCCl + [H]; 397
C-C: [CH3] + O=[C]NC=CCCl; 376
C-H: CC(=O)NC=C[CH]Cl + [H]; 348
C-N: C[C]=O + [NH]C=CCCl; 344
C-Cl: [CH2]C=CNC(C)=O + [Cl]; 283

### OC(S)CF

C-F: [CH2]C(O)S + [F]; 464
O-H: [O]C(S)CF + [H]; 439
C-H: OC(S)[CH]F + [H]; 420
C-H: O[C](S)CF + [H]; 389
C-O: [OH] + FC[CH]S; 375
S-H: OC([S])CF + [H]; 370
C-C: O[CH]S + [CH2]F; 356
C-S: O[CH]CF + [SH]; 296